Electron affinities of radicals (calculated, gas phase, 298.15 K, ±0.03 eV)

| radical | anion | electron affinity (eV) |
| --- | --- | --- |
| [CH2]C(=O)OCOCOCc1cccs1 | [CH2-]C(=O)OCOCOCc1cccs1 | 2.197 |
| [CH2]S(=O)(=O)c1cc(F)cc(Cl)n1 | [CH2-]S(=O)(=O)c1cc(F)cc(Cl)n1 | 2.758 |
| C[N]C1CNC(NCC(=O)OC)SC1 | C[N-]C1CNC(NCC(=O)OC)SC1 | 1.221 |
| CNC1CNC(N[CH]C(=O)OC)SC1 | CNC1CNC(N[CH-]C(=O)OC)SC1 | 1.455 |
| CC([O])(C#N)C(F)(F)F | CC([O-])(C#N)C(F)(F)F | 3.591 |
| CN(C)c1ccc(C([O])=O)cc1 | CN(C)c1ccc(C(=O)[O-])cc1 | 3.415 |
| [O]S(=O)(=O)OCc1ccc([N+](=O)[O-])cc1 | O=[N+]([O-])c1ccc(COS(=O)(=O)[O-])cc1 | 5.267 |